Calculated positions (Å), molecules relaxed and distorted. Atoms in the order of the SMILES, hydrogens last

## N#CC[C@H](CC=O)CCCO

100.0 kJ/mol higher:
24
positions
N -2.730 1.372 1.345
C -2.010 1.395 0.440
C -1.087 1.360 -0.695
C -0.397 -0.008 -0.819
C -1.405 -1.097 -1.153
C -2.025 -0.993 -2.519
O -1.746 -0.147 -3.334
C 0.383 -0.386 0.437
C 1.454 0.623 0.834
C 2.164 -0.029 1.922
O 2.990 -1.044 1.540
H -0.350 2.151 -0.560
H -1.640 1.584 -1.606
H 0.299 0.081 -1.656
H -0.933 -2.083 -1.100
H -2.216 -1.127 -0.417
H -2.776 -1.767 -2.756
H -0.314 -0.518 1.270
H 0.860 -1.351 0.268
H 1.001 1.567 1.142
H 2.103 0.832 -0.019
H 3.024 0.897 2.273
H 1.675 -0.101 2.843
H 3.534 -1.367 2.261

Relaxed:
24
positions
N -2.730 1.372 1.345
C -2.010 1.395 0.440
C -1.087 1.360 -0.695
C -0.397 -0.008 -0.819
C -1.405 -1.097 -1.153
C -2.025 -0.993 -2.519
O -1.746 -0.147 -3.334
C 0.383 -0.386 0.437
C 1.454 0.623 0.834
C 2.308 0.125 1.979
O 2.990 -1.044 1.540
H -0.350 2.151 -0.560
H -1.640 1.584 -1.606
H 0.299 0.081 -1.656
H -0.933 -2.083 -1.100
H -2.216 -1.127 -0.417
H -2.776 -1.767 -2.756
H -0.314 -0.518 1.270
H 0.860 -1.351 0.268
H 1.001 1.567 1.142
H 2.103 0.832 -0.019
H 3.024 0.897 2.273
H 1.675 -0.101 2.843
H 3.534 -1.367 2.261

## O/N=C(\CS)C1CC1

Relaxed:
17
positions
O -0.257 -2.556 0.296
N 0.114 -1.275 0.757
C -0.001 -0.399 -0.170
C -0.462 -0.717 -1.559
S 0.929 -1.230 -2.614
C 0.337 1.005 0.142
C -0.681 1.848 0.881
C 0.603 1.444 1.547
H -0.133 -3.091 1.082
H -1.219 -1.495 -1.555
H -0.865 0.177 -2.027
H 1.229 -2.322 -1.902
H 0.884 1.504 -0.648
H -1.582 1.347 1.200
H -0.802 2.874 0.572
H 0.552 0.683 2.308
H 1.357 2.202 1.690

44.7 kJ/mol higher:
17
positions
O -0.257 -2.556 0.296
N 0.126 -1.362 0.849
C -0.001 -0.399 -0.170
C -0.462 -0.717 -1.559
S 0.929 -1.230 -2.614
C 0.337 1.005 0.142
C -0.681 1.848 0.881
C 0.603 1.444 1.547
H -0.133 -3.091 1.082
H -1.219 -1.495 -1.555
H -0.865 0.177 -2.027
H 1.229 -2.322 -1.902
H 0.884 1.504 -0.648
H -1.582 1.347 1.200
H -0.802 2.874 0.572
H 0.552 0.683 2.308
H 1.357 2.202 1.690

## O=C1N[C@H](C(=O)O)[C@@H]1F

367.6 kJ/mol higher:
13
positions
O -1.967 -2.541 0.239
C -0.897 -1.599 -0.064
N 0.351 -1.490 0.160
C 0.519 0.084 -0.338
C 0.574 1.040 0.690
O 0.609 0.878 1.876
O 0.783 2.262 0.071
C -0.843 -0.128 -1.066
F -1.754 0.736 -0.574
H 0.890 -1.847 1.020
H 1.496 -0.024 -1.124
H 0.827 2.868 0.754
H -0.737 -0.356 -2.080

Relaxed:
13
positions
O -1.814 -2.310 0.151
C -0.949 -1.521 -0.088
N 0.362 -1.396 0.305
C 0.578 -0.088 -0.286
C 0.641 1.045 0.710
O 0.492 0.926 1.894
O 0.893 2.205 0.085
C -0.823 -0.239 -0.950
F -1.716 0.743 -0.649
H 0.848 -1.838 1.069
H 1.415 -0.023 -0.979
H 0.881 2.896 0.759
H -0.806 -0.399 -2.024

## CC(=O)/C=C/C=C\C=C\c1cccs1

182.6 kJ/mol higher:
26
positions
C -2.912 -0.510 -3.043
C -1.837 -1.105 -3.998
O -2.233 -1.375 -5.123
C -0.522 -1.205 -3.599
C -0.052 -0.834 -2.378
C 1.356 -0.903 -1.920
C 1.877 -0.562 -0.682
C 1.056 -0.037 0.384
C 1.707 0.290 1.595
C 0.955 0.818 2.774
C 1.677 1.015 3.970
C 0.612 1.621 4.855
C -0.595 1.649 4.432
S -0.742 1.092 2.802
H -2.693 0.491 -2.752
H -3.901 -0.522 -3.487
H -2.979 -1.202 -2.132
H 0.189 -1.545 -4.288
H -0.755 -0.421 -1.684
H 2.017 -1.257 -2.664
H 2.904 -0.752 -0.521
H 0.088 0.081 0.317
H 2.764 0.058 1.701
H 2.634 0.922 4.132
H 0.915 1.939 5.920
H -1.467 1.958 4.981

Relaxed:
26
positions
C -2.935 -0.524 -3.016
C -1.894 -1.041 -3.979
O -2.195 -1.373 -5.112
C -0.491 -1.143 -3.536
C -0.053 -0.797 -2.310
C 1.331 -0.907 -1.913
C 1.829 -0.575 -0.698
C 1.085 -0.052 0.420
C 1.673 0.254 1.596
C 1.008 0.783 2.764
C 1.598 1.097 3.966
C 0.680 1.594 4.926
C -0.595 1.651 4.441
S -0.687 1.104 2.822
H -2.691 0.489 -2.695
H -3.900 -0.524 -3.514
H -2.982 -1.152 -2.127
H 0.195 -1.526 -4.282
H -0.764 -0.419 -1.587
H 2.016 -1.288 -2.660
H 2.893 -0.708 -0.536
H 0.019 0.103 0.310
H 2.741 0.099 1.703
H 2.656 0.972 4.144
H 0.949 1.894 5.926
H -1.485 1.984 4.948